Geometry, computed (gas phase, Å, at the energy minimum)

19
C9H7NO2
H -0.36 0.27 -2.93
C -0.72 0.20 -0.81
C 1.77 -1.06 -0.63
O -2.65 1.23 2.23
C 1.27 -0.66 -1.87
O -2.44 -0.05 1.48
C -0.22 -0.20 0.43
C 2.04 -0.89 -3.06
H 2.73 -1.55 -0.57
H 1.39 -1.16 1.47
H -1.07 2.24 1.29
H -0.68 -0.55 2.50
C 0.02 -0.03 -1.96
H -1.69 0.67 -0.87
C 1.01 -0.83 0.51
N 2.66 -1.07 -4.02
H -0.81 1.86 3.03
C -1.01 0.08 1.67
C -1.25 1.52 2.09

Structure: N#Cc1ccc([C@H]2COO2)cc1

38
C13H16N6O3
C -0.97 2.46 2.75
N 3.62 -0.50 0.15
H -2.20 -1.64 0.82
H 0.05 2.09 2.79
C 2.06 0.87 -0.28
H -1.58 1.83 3.41
C 0.91 -2.49 1.32
H -0.11 3.10 -0.89
H 0.58 1.91 -2.03
C -0.87 -0.17 -1.51
H -0.33 -1.25 -4.51
C -1.13 -1.44 0.68
C -1.48 2.38 1.34
C 0.17 2.06 -1.03
H 1.27 -1.76 2.05
O -0.50 -2.55 1.28
H 1.34 -2.24 0.35
H 1.25 -3.48 1.62
C -1.52 1.03 0.63
C -0.48 -1.29 -3.44
N 2.28 0.28 -1.45
C -0.81 -0.11 1.36
H -2.59 0.78 0.60
H 3.68 -1.18 -1.77
H -0.60 -3.48 -1.07
H -1.14 -0.17 2.39
N 2.86 0.41 0.71
N -0.69 -0.13 -2.83
H -1.85 1.69 -1.40
O -1.88 3.37 0.75
N 3.25 -0.55 -1.11
C -0.63 -2.52 -1.56
H 0.26 0.06 1.37
O 1.17 1.82 -0.03
C -1.07 1.17 -0.84
H -1.01 3.49 3.08
N -0.42 -2.49 -2.87
C -0.87 -1.37 -0.81

Structure: CO[C@H]1C[C@@H](C(C)=O)[C@@H](COc2nn[nH]n2)c2ncncc21

20
C6H11NO2
C -2.83 -1.12 -0.13
N 1.58 -0.17 0.02
H 2.63 0.99 -1.46
C -1.71 -0.12 -0.05
C 0.59 0.57 -0.80
H -1.10 0.14 -2.06
H 0.61 0.97 2.09
O -1.66 0.71 0.83
C 1.66 0.67 2.14
H 0.45 1.60 -0.50
H 1.73 -0.34 2.54
C 1.90 0.21 -1.36
H -0.40 -1.26 -1.29
H 2.21 1.36 2.78
C -0.65 -0.21 -1.12
O 2.27 0.76 0.87
H -3.20 -1.21 -1.16
H -3.64 -0.83 0.53
H -2.45 -2.10 0.16
H 2.00 -0.63 -2.04

Structure: CO[N@]1C[C@H]1CC(C)=O